# Calculated electron affinities of radicals (isolated molecules, 298.15 K, from a machine-learned potential, ±0.5 kcal/mol)

| radical | anion | electron affinity (kcal/mol) |
| --- | --- | --- |
| [CH2]C(=O)NC1CCC1OC(C)=O | [CH2-]C(=O)NC1CCC1OC(C)=O | 36.2 |
| CC(=O)[N]C1CCC1OC(C)=O | CC(=O)[N-]C1CCC1OC(C)=O | 64.9 |
| [CH2]C(=O)OC1CCC1NC(C)=O | [CH2-]C(=O)OC1CCC1NC(C)=O | 53.1 |
| CC(C)C1CC[C]1C#N | CC(C)C1CC[C-]1C#N | 33.0 |
| CC(C)C1CCC1C[NH] | CC(C)C1CCC1C[NH-] | 20.6 |